Conformers of C[C@H](C=O)CCC(=O)O, calculated (gas phase, atoms numbered as in the SMILES, hydrogens last, machine-learned potential, ±0.1 kcal/mol)

conformer,shape,ΔE (kcal/mol)
1,C1-C2-C3-O4 -2°; C1-C2-C5-C6 -68°; C2-C5-C6-C7 -69°; C5-C6-C7-O8 -10°; C6-C7-O9-H19 178°,0.00
2,C1-C2-C3-O4 -120°; C1-C2-C5-C6 -170°; C2-C5-C6-C7 177°; C5-C6-C7-O8 -2°; C6-C7-O9-H19 -180°,0.01
3,C1-C2-C3-O4 -115°; C1-C2-C5-C6 -170°; C2-C5-C6-C7 66°; C5-C6-C7-O8 -82°; C6-C7-O9-H19 -178°,0.30
4,C1-C2-C3-O4 -6°; C1-C2-C5-C6 59°; C2-C5-C6-C7 77°; C5-C6-C7-O8 19°; C6-C7-O9-H19 -179°,0.65
5,C1-C2-C3-O4 0°; C1-C2-C5-C6 -63°; C2-C5-C6-C7 -174°; C5-C6-C7-O8 3°; C6-C7-O9-H19 -180°,0.67